Computed proton affinities (gas phase, 298.15 K, ±2 kJ/mol)

CSC1C=C1:

ion formed	atom	proton affinity (kJ/mol)
C[SH+]C1C=C1	S	855

CSc1ccncc1Cc1ccccc1:

ion formed	atom	proton affinity (kJ/mol)
CSc1cc[nH+]cc1Cc1ccccc1	N	981
C[SH+]c1ccncc1Cc1ccccc1	S	838